## Conformers (calculated, isolated molecules, atoms numbered as in the SMILES, hydrogens last, machine-learned potential, ±0.4 kJ/mol)

### CCOC(=O)c1cc2cc(NC3CCC3)sc2cc1B(O)O

| conformer | shape | energy above the lowest (kJ/mol) |
| --- | --- | --- |
| 1 | C1-C2-O3-C4 -177°; C2-O3-C4-O5 0°; O3-C4-C6-C7 7°; C9-C10-N11-C12 -149°; C10-N11-C12-C13 176° | 0.0 |
| 2 | C1-C2-O3-C4 -178°; C2-O3-C4-O5 0°; O3-C4-C6-C7 5°; C9-C10-N11-C12 154°; C10-N11-C12-C13 -178° | 0.1 |
| 3 | C1-C2-O3-C4 179°; C2-O3-C4-O5 0°; O3-C4-C6-C7 -179°; C9-C10-N11-C12 12°; C10-N11-C12-C13 178° | 2.5 |
| 4 | C1-C2-O3-C4 -81°; C2-O3-C4-O5 -1°; O3-C4-C6-C7 3°; C9-C10-N11-C12 12°; C10-N11-C12-C13 -178° | 14.1 |
| 5 | C1-C2-O3-C4 -180°; C2-O3-C4-O5 -6°; O3-C4-C6-C7 146°; C9-C10-N11-C12 -153°; C10-N11-C12-C13 177° | 19.9 |

### C=C(C#CC)/C=C\C(C)(C)C

| conformer | shape | energy above the lowest (kJ/mol) |
| --- | --- | --- |
| 1 | C1-C2-C6-C7 -128°; C6-C7-C8-C9 -91° | 0.0 |
| 2 | C1-C2-C6-C7 132°; C6-C7-C8-C9 -152° | 0.1 |
| 3 | C1-C2-C6-C7 70°; C6-C7-C8-C9 25° | 0.8 |
| 4 | C1-C2-C6-C7 68°; C6-C7-C8-C9 22° | 0.9 |
| 5 | C1-C2-C6-C7 75°; C6-C7-C8-C9 8° | 1.2 |